## Enthalpies of homolysis (computed, gas phase, 298.15 K, ±2 kJ/mol)

### Cc1cc(C(C)C)n[nH]1

bond: radicals formed; enthalpy of homolysis (kJ/mol)
C-C: C[CH]c1cc(C)[nH]n1 + [CH3] (methyl radical); 328.2
C-H: C[C](C)c1cc(C)[nH]n1 + [H] (hydrogen atom); 364.6
C-H: [CH2]c1cc(C(C)C)n[nH]1 + [H] (hydrogen atom); 375.0
C-H: [CH2]C(C)c1cc(C)[nH]n1 + [H] (hydrogen atom); 426.0
N-H: CC1=CC(C(C)C)=N[N]1 + [H] (hydrogen atom); 428.6
C-C: Cc1c[c]n[nH]1 + C[CH]C (isopropyl radical); 446.1
C-C: [CH3] (methyl radical) + CC(C)c1c[c][nH]n1; 463.1
C-H: Cc1[c]c(C(C)C)n[nH]1 + [H] (hydrogen atom); 501.8

### Cc1cc(C(N)=O)n[nH]1

C-H: [CH2]c1cc(C(N)=O)n[nH]1 + [H] (hydrogen atom); 377.7
C-N: Cc1cc([C]=O)n[nH]1 + [NH2] (amino radical); 427.1
N-H: CC1=CC(C(N)=O)=N[N]1 + [H] (hydrogen atom); 440.6
C-C: Cc1c[c]n[nH]1 + N[C]=O; 454.2
C-C: [CH3] (methyl radical) + NC(=O)c1c[c][nH]n1; 468.6
N-H: Cc1cc(C([NH])=O)n[nH]1 + [H] (hydrogen atom); 481.3
C-H: Cc1[c]c(C(N)=O)n[nH]1 + [H] (hydrogen atom); 511.2

### Cc1cc(C=O)n[nH]1

C-H: [CH2]c1cc(C=O)n[nH]1 + [H] (hydrogen atom); 378.7
C-H: Cc1cc([C]=O)n[nH]1 + [H] (hydrogen atom); 385.5
C-C: Cc1c[c]n[nH]1 + [CH]=O (formyl radical); 436.0
N-H: CC1=CC(C=O)=N[N]1 + [H] (hydrogen atom); 448.0
C-C: [CH3] (methyl radical) + O=Cc1c[c][nH]n1; 468.3
C-H: Cc1[c]c(C=O)n[nH]1 + [H] (hydrogen atom); 510.1

### Cc1cc(CO)[nH]n1

C-O: [CH2]c1cc(C)n[nH]1 + [OH] (hydroxyl radical); 340.0
C-H: Cc1cc([CH]O)[nH]n1 + [H] (hydrogen atom); 353.8
C-H: [CH2]c1cc(CO)[nH]n1 + [H] (hydrogen atom); 384.5
N-H: CC1=N[N]C(CO)=C1 + [H] (hydrogen atom); 433.7
O-H: Cc1cc(C[O])[nH]n1 + [H] (hydrogen atom); 441.0
C-C: Cc1c[c][nH]n1 + [CH2]O; 446.0
C-C: [CH3] (methyl radical) + OCc1c[c]n[nH]1; 457.3
C-H: Cc1[c]c(CO)[nH]n1 + [H] (hydrogen atom); 502.7

### Cc1cc(F)n[nH]1

C-H: [CH2]c1cc(F)n[nH]1 + [H] (hydrogen atom); 376.9
N-H: CC1=CC(F)=N[N]1 + [H] (hydrogen atom); 429.1
C-C: [CH3] (methyl radical) + Fc1c[c][nH]n1; 466.9
C-H: Cc1[c]c(F)n[nH]1 + [H] (hydrogen atom); 510.8
C-F: Cc1c[c]n[nH]1 + [F] (fluorine atom); 541.9

### Cc1cc(N(C)C)n[nH]1

C-N: C[N]c1cc(C)[nH]n1 + [CH3] (methyl radical); 296.1
N-H: CC1=CC(N(C)C)=N[N]1 + [H] (hydrogen atom); 369.9
C-H: [CH2]c1cc(N(C)C)n[nH]1 + [H] (hydrogen atom); 373.6
C-H: [CH2]N(C)c1cc(C)[nH]n1 + [H] (hydrogen atom); 381.2
C-N: Cc1c[c]n[nH]1 + C[N]C; 423.2
C-C: [CH3] (methyl radical) + CN(C)c1c[c][nH]n1; 463.0
C-H: Cc1[c]c(N(C)C)n[nH]1 + [H] (hydrogen atom); 501.4